# Calculated enthalpies of homolysis (gas phase, 298.15 K, some bonds left out, ±2 kJ/mol)

## C#CNC(=S)Nc1ccc(C#N)cc1

bond,radicals formed,enthalpy of homolysis (kJ/mol)
C-N,[C]#C + N#Cc1ccc(NC([NH])=S)cc1,462.7
C-N,C#C[NH] + N#Cc1ccc(N[C]=S)cc1,302.8
C-N,C#CN[C]=S + N#Cc1ccc([NH])cc1,342.3
C-N,C#CNC([NH])=S + N#Cc1cc[c]cc1,399.7
C-C,C#CNC(=S)Nc1cc[c]cc1 + [C]#N,561.1
C-H,[C]#CNC(=S)Nc1ccc(C#N)cc1 + [H],500.2
N-H,C#C[N]C(=S)Nc1ccc(C#N)cc1 + [H],376.1
N-H,C#CNC(=S)[N]c1ccc(C#N)cc1 + [H],389.6
C-H,C#CNC(=S)Nc1[c]cc(C#N)cc1 + [H],452.6
C-H,C#CNC(=S)Nc1c[c]c(C#N)cc1 + [H],479.0

## C[N+]([O-])=CCC#N

bond,radicals formed,enthalpy of homolysis (kJ/mol)
C-C,[CH]=[N+](C)[O-] + [CH2]C#N,409.2
C-C,[CH2]C=[N+](C)[O-] + [C]#N,390.3
C-H,[CH2][N+]([O-])=CCC#N + [H],394.7
C-H,C[N+]([O-])=[C]CC#N + [H],480.5
C-H,C[N+]([O-])=C[CH]C#N + [H],298.9

## CC(=O)c1ccncc1C=O

bond,radicals formed,enthalpy of homolysis (kJ/mol)
C-C,[CH3] + O=[C]c1ccncc1C=O,353.7
C-C,C[C]=O + O=Cc1[c]ccnc1,388.1
C-C,CC(=O)c1[c]cncc1 + [CH]=O,391.3
C-H,[CH2]C(=O)c1ccncc1C=O + [H],400.4
C-H,CC(=O)c1[c]cncc1C=O + [H],470.7
C-H,CC(=O)c1c[c]ncc1C=O + [H],450.1
C-H,CC(=O)c1ccn[c]c1C=O + [H],447.6
C-H,CC(=O)c1ccncc1[C]=O + [H],383.0

## COOCC(=O)C[N+](=O)[O-]

bond,radicals formed,enthalpy of homolysis (kJ/mol)
C-O,[CH3] + [O]OCC(=O)C[N+](=O)[O-],296.0
O-O,C[O] + [O]CC(=O)C[N+](=O)[O-],167.1
C-O,CO[O] + [CH2]C(=O)C[N+](=O)[O-],258.3
C-C,COOC[C]=O + [CH2][N+](=O)[O-],339.5
C-H,COOCC(=O)[CH][N+](=O)[O-] + [H],407.1
C-N,[CH2]C(=O)COOC + O=[N+][O-],215.3

## NCc1cccc(S(=O)(=O)NCC2CC2)c1

bond,radicals formed,enthalpy of homolysis (kJ/mol)
C-N,[NH2] + [CH2]c1cccc(S(=O)(=O)NCC2CC2)c1,308.0
C-C,[CH2]N + O=S(=O)(NCC1CC1)c1c[c]ccc1,402.1
C-S,NCc1c[c]ccc1 + O=[S](=O)NCC1CC1,358.0
N-S,NCc1cccc([S](=O)=O)c1 + [NH]CC1CC1,313.0
C-N,[NH]S(=O)(=O)c1cccc(CN)c1 + [CH2]C1CC1,369.0
C-C,[CH2]NS(=O)(=O)c1cccc(CN)c1 + [CH]1CC1,398.0
N-H,[NH]Cc1cccc(S(=O)(=O)NCC2CC2)c1 + [H],419.2
C-H,N[CH]c1cccc(S(=O)(=O)NCC2CC2)c1 + [H],332.8
C-H,NCc1[c]ccc(S(=O)(=O)NCC2CC2)c1 + [H],472.4
C-H,NCc1c[c]cc(S(=O)(=O)NCC2CC2)c1 + [H],472.1
C-H,NCc1cc[c]c(S(=O)(=O)NCC2CC2)c1 + [H],479.0
N-H,NCc1cccc(S(=O)(=O)[N]CC2CC2)c1 + [H],433.3
C-H,NCc1cccc(S(=O)(=O)N[CH]C2CC2)c1 + [H],394.0
C-H,NCc1cccc(S(=O)(=O)NC[C]2CC2)c1 + [H],451.2
C-H,NCc1cccc(S(=O)(=O)NCC2[CH]C2)c1 + [H],457.3
C-H,NCc1[c]c(S(=O)(=O)NCC2CC2)ccc1 + [H],477.1

## Nc1ccc(-c2cc(=O)[nH]c(=O)[nH]2)cc1

bond,radicals formed,enthalpy of homolysis (kJ/mol)
C-N,[NH2] + O=c1cc(-c2cc[c]cc2)[nH]c(=O)[nH]1,443.6
C-C,Nc1cc[c]cc1 + O=c1c[c][nH]c(=O)[nH]1,513.2
N-H,[NH]c1ccc(-c2cc(=O)[nH]c(=O)[nH]2)cc1 + [H],386.3
C-H,Nc1[c]cc(-c2cc(=O)[nH]c(=O)[nH]2)cc1 + [H],475.8
C-H,Nc1c[c]c(-c2cc(=O)[nH]c(=O)[nH]2)cc1 + [H],473.7
C-H,Nc1ccc(-c2[c]c(=O)[nH]c(=O)[nH]2)cc1 + [H],498.2
N-H,Nc1ccc(C2=CC(=O)[N]C(=O)N2)cc1 + [H],506.6
N-H,Nc1ccc(C2=CC(=O)NC(=O)[N]2)cc1 + [H],416.8

## CC(C)c1cccc2cc([N+](=O)[O-])[nH]c12

bond,radicals formed,enthalpy of homolysis (kJ/mol)
C-C,[CH3] + C[CH]c1cccc2cc([N+](=O)[O-])[nH]c12,314.1
C-C,C[CH]C + O=[N+]([O-])c1cc2ccc[c]c2[nH]1,428.4
C-H,[CH2]C(C)c1cccc2cc([N+](=O)[O-])[nH]c12 + [H],419.8
C-H,C[C](C)c1cccc2cc([N+](=O)[O-])[nH]c12 + [H],361.1
C-H,CC(C)c1[c]ccc2cc([N+](=O)[O-])[nH]c12 + [H],470.6
C-H,CC(C)c1c[c]cc2cc([N+](=O)[O-])[nH]c12 + [H],473.6
C-H,CC(C)c1cc[c]c2cc([N+](=O)[O-])[nH]c12 + [H],476.8
C-H,CC(C)c1cccc2[c]c([N+](=O)[O-])[nH]c12 + [H],510.1
N-H,CC(C)c1cccc2c1[N]C([N+](=O)[O-])=C2 + [H],388.9
C-N,CC(C)c1cccc2c[c][nH]c12 + O=[N+][O-],332.4

## COC(=O)c1ccc(-c2ccccc2)[nH]1

bond,radicals formed,enthalpy of homolysis (kJ/mol)
C-O,[CH3] + [O]C(=O)c1ccc(-c2ccccc2)[nH]1,372.7
C-O,C[O] + O=[C]c1ccc(-c2ccccc2)[nH]1,421.0
C-C,CO[C]=O + [c]1ccc(-c2ccccc2)[nH]1,496.7
C-C,COC(=O)c1cc[c][nH]1 + [c]1ccccc1,529.5
C-H,[CH2]OC(=O)c1ccc(-c2ccccc2)[nH]1 + [H],414.2
C-H,COC(=O)c1[c]cc(-c2ccccc2)[nH]1 + [H],502.7
C-H,COC(=O)c1c[c]c(-c2ccccc2)[nH]1 + [H],498.9
C-H,COC(=O)c1ccc(-c2[c]cccc2)[nH]1 + [H],468.1
C-H,COC(=O)c1ccc(-c2c[c]ccc2)[nH]1 + [H],471.5
C-H,COC(=O)c1ccc(-c2cc[c]cc2)[nH]1 + [H],473.2
N-H,COC(=O)C1=CC=C(c2ccccc2)[N]1 + [H],390.5